# Computed conformers (isolated molecules, atoms numbered as in the SMILES, hydrogens last, from a machine-learned potential, ±0.1 kcal/mol)

## F[C@H](CCl)C(F)(F)F

conformer	shape	relative energy (kcal/mol)
1	F1-C2-C3-Cl4 68°; F1-C2-C5-F6 63°	0.00
2	F1-C2-C3-Cl4 163°; F1-C2-C5-F6 -176°	1.11
3	F1-C2-C3-Cl4 -59°; F1-C2-C5-F6 -66°	1.88

## C=Cc1ncnnc1[C@H](Cl)Oc1cc(C(F)F)n[nH]1

conformer	shape	relative energy (kcal/mol)
1	C1-C2-C3-N4 2°; N7-C8-C9-Cl10 -113°; C8-C9-O11-C12 -163°; C9-O11-C12-C13 -6°; C13-C14-C15-F16 60°	0.00
2	C1-C2-C3-N4 0°; N7-C8-C9-Cl10 -111°; C8-C9-O11-C12 -156°; C9-O11-C12-C13 124°; C13-C14-C15-F16 -57°	1.25
3	C1-C2-C3-N4 -3°; N7-C8-C9-Cl10 -113°; C8-C9-O11-C12 -74°; C9-O11-C12-C13 2°; C13-C14-C15-F16 -61°	1.33

## CSCOCN

conformer	shape	relative energy (kcal/mol)
1	C1-S2-C3-O4 67°; S2-C3-O4-C5 74°; C3-O4-C5-N6 -180°; O4-C5-N6-H14 -57°	0.00
2	C1-S2-C3-O4 64°; S2-C3-O4-C5 71°; C3-O4-C5-N6 64°; O4-C5-N6-H14 -151°	0.95
3	C1-S2-C3-O4 -98°; S2-C3-O4-C5 66°; C3-O4-C5-N6 174°; O4-C5-N6-H14 62°	1.75
4	C1-S2-C3-O4 67°; S2-C3-O4-C5 180°; C3-O4-C5-N6 180°; O4-C5-N6-H14 59°	2.02
5	C1-S2-C3-O4 174°; S2-C3-O4-C5 -74°; C3-O4-C5-N6 91°; O4-C5-N6-H14 -64°	2.90

## O=C(O)C/C(=C/CF)C1CC1

conformer	shape	relative energy (kcal/mol)
1	O1-C2-O3-H12 -1°; O1-C2-C4-C5 -5°; C2-C4-C5-C6 113°; C5-C6-C7-F8 -110°; C4-C5-C9-C10 -134°	0.00
2	O1-C2-O3-H12 0°; O1-C2-C4-C5 2°; C2-C4-C5-C6 -115°; C5-C6-C7-F8 -141°; C4-C5-C9-C10 65°	0.78
3	O1-C2-O3-H12 0°; O1-C2-C4-C5 -103°; C2-C4-C5-C6 100°; C5-C6-C7-F8 -107°; C4-C5-C9-C10 -66°	1.14
4	O1-C2-O3-H12 2°; O1-C2-C4-C5 -95°; C2-C4-C5-C6 -83°; C5-C6-C7-F8 -107°; C4-C5-C9-C10 -133°	1.94
5	O1-C2-O3-H12 2°; O1-C2-C4-C5 -87°; C2-C4-C5-C6 -76°; C5-C6-C7-F8 -117°; C4-C5-C9-C10 -126°	1.97

## COC(=O)BCCCl

conformer	shape	relative energy (kcal/mol)
1	C1-O2-C3-O4 4°; O2-C3-B5-C6 116°; C3-B5-C6-C7 -3°; B5-C6-C7-Cl8 -64°	0.00
2	C1-O2-C3-O4 0°; O2-C3-B5-C6 94°; C3-B5-C6-C7 3°; B5-C6-C7-Cl8 -178°	0.45
3	C1-O2-C3-O4 -1°; O2-C3-B5-C6 95°; C3-B5-C6-C7 -172°; B5-C6-C7-Cl8 63°	0.75
4	C1-O2-C3-O4 0°; O2-C3-B5-C6 90°; C3-B5-C6-C7 165°; B5-C6-C7-Cl8 -64°	1.15
5	C1-O2-C3-O4 0°; O2-C3-B5-C6 179°; C3-B5-C6-C7 -180°; B5-C6-C7-Cl8 -179°	3.33

## FC(F)(F)c1ccc(/N=N/[C@H]2CCCCCO2)cc1

conformer	shape	relative energy (kcal/mol)
1	F1-C2-C5-C6 37°; C7-C8-N9-N10 -167°; N9-N10-C11-C12 108°	0.00
2	F1-C2-C5-C6 177°; C7-C8-N9-N10 -167°; N9-N10-C11-C12 98°	0.72
3	F1-C2-C5-C6 49°; C7-C8-N9-N10 -1°; N9-N10-C11-C12 89°	0.90
4	F1-C2-C5-C6 22°; C7-C8-N9-N10 -169°; N9-N10-C11-C12 85°	1.46
5	F1-C2-C5-C6 -151°; C7-C8-N9-N10 6°; N9-N10-C11-C12 -116°	2.14